**Conformers, calculated (isolated molecules, atoms numbered as in the SMILES, hydrogens last, machine-learned potential, ±0.1 kcal/mol)**

**C=C(C)C/N=C(\CB(O)O)OC**

{"conformer": "1", "shape": "C1-C2-C4-N5 -2°; C2-C4-N5-C6 81°; N5-C6-C7-B8 -117°; C6-C7-B8-O9 -33°; C7-B8-O9-H22 0°", "energy_above_the_lowest_kcal_per_mol": 0.00}
{"conformer": "2", "shape": "C1-C2-C4-N5 -120°; C2-C4-N5-C6 85°; N5-C6-C7-B8 -113°; C6-C7-B8-O9 147°; C7-B8-O9-H22 177°", "energy_above_the_lowest_kcal_per_mol": 0.41}
{"conformer": "3", "shape": "C1-C2-C4-N5 124°; C2-C4-N5-C6 -167°; N5-C6-C7-B8 118°; C6-C7-B8-O9 35°; C7-B8-O9-H22 -1°", "energy_above_the_lowest_kcal_per_mol": 0.97}
{"conformer": "4", "shape": "C1-C2-C4-N5 125°; C2-C4-N5-C6 -147°; N5-C6-C7-B8 117°; C6-C7-B8-O9 36°; C7-B8-O9-H22 -1°", "energy_above_the_lowest_kcal_per_mol": 1.06}
{"conformer": "5", "shape": "C1-C2-C4-N5 122°; C2-C4-N5-C6 -172°; N5-C6-C7-B8 112°; C6-C7-B8-O9 -144°; C7-B8-O9-H22 2°", "energy_above_the_lowest_kcal_per_mol": 3.74}

**C=C(C)C/N=C(/CCF)OC**

{"conformer": "1", "shape": "C1-C2-C4-N5 0°; C2-C4-N5-C6 -180°; N5-C6-C7-C8 0°; C6-C7-C8-F9 -180°; N5-C6-O10-C11 180°", "energy_above_the_lowest_kcal_per_mol": 0.00}
{"conformer": "2", "shape": "C1-C2-C4-N5 -124°; C2-C4-N5-C6 179°; N5-C6-C7-C8 1°; C6-C7-C8-F9 -179°; N5-C6-O10-C11 -179°", "energy_above_the_lowest_kcal_per_mol": 0.10}
{"conformer": "3", "shape": "C1-C2-C4-N5 -126°; C2-C4-N5-C6 169°; N5-C6-C7-C8 1°; C6-C7-C8-F9 179°; N5-C6-O10-C11 -173°", "energy_above_the_lowest_kcal_per_mol": 0.13}
{"conformer": "4", "shape": "C1-C2-C4-N5 2°; C2-C4-N5-C6 -92°; N5-C6-C7-C8 -1°; C6-C7-C8-F9 -180°; N5-C6-O10-C11 180°", "energy_above_the_lowest_kcal_per_mol": 0.41}
{"conformer": "5", "shape": "C1-C2-C4-N5 0°; C2-C4-N5-C6 -180°; N5-C6-C7-C8 81°; C6-C7-C8-F9 67°; N5-C6-O10-C11 179°", "energy_above_the_lowest_kcal_per_mol": 1.21}

**C=C(C)C/N=C(\CCF)OC**

{"conformer": "1", "shape": "C1-C2-C4-N5 -5°; C2-C4-N5-C6 88°; N5-C6-C7-C8 104°; C6-C7-C8-F9 -66°; N5-C6-O10-C11 -2°", "energy_above_the_lowest_kcal_per_mol": 0.00}
{"conformer": "2", "shape": "C1-C2-C4-N5 -126°; C2-C4-N5-C6 91°; N5-C6-C7-C8 105°; C6-C7-C8-F9 -66°; N5-C6-O10-C11 -2°", "energy_above_the_lowest_kcal_per_mol": 0.49}
{"conformer": "3", "shape": "C1-C2-C4-N5 0°; C2-C4-N5-C6 84°; N5-C6-C7-C8 -123°; C6-C7-C8-F9 179°; N5-C6-O10-C11 -1°", "energy_above_the_lowest_kcal_per_mol": 0.53}
{"conformer": "4", "shape": "C1-C2-C4-N5 -124°; C2-C4-N5-C6 85°; N5-C6-C7-C8 -106°; C6-C7-C8-F9 180°; N5-C6-O10-C11 0°", "energy_above_the_lowest_kcal_per_mol": 0.56}
{"conformer": "5", "shape": "C1-C2-C4-N5 -1°; C2-C4-N5-C6 173°; N5-C6-C7-C8 -96°; C6-C7-C8-F9 180°; N5-C6-O10-C11 1°", "energy_above_the_lowest_kcal_per_mol": 1.24}

**C=C(C)C/N=C(\CCO)OC**

{"conformer": "1", "shape": "C1-C2-C4-N5 -3°; C2-C4-N5-C6 85°; N5-C6-C7-C8 -124°; C6-C7-C8-O9 -74°; C7-C8-O9-H23 51°", "energy_above_the_lowest_kcal_per_mol": 0.00}
{"conformer": "2", "shape": "C1-C2-C4-N5 -5°; C2-C4-N5-C6 92°; N5-C6-C7-C8 -178°; C6-C7-C8-O9 65°; C7-C8-O9-H23 -66°", "energy_above_the_lowest_kcal_per_mol": 0.24}
{"conformer": "3", "shape": "C1-C2-C4-N5 126°; C2-C4-N5-C6 -92°; N5-C6-C7-C8 174°; C6-C7-C8-O9 67°; C7-C8-O9-H23 -65°", "energy_above_the_lowest_kcal_per_mol": 0.27}
{"conformer": "4", "shape": "C1-C2-C4-N5 -4°; C2-C4-N5-C6 110°; N5-C6-C7-C8 -79°; C6-C7-C8-O9 179°; C7-C8-O9-H23 -180°", "energy_above_the_lowest_kcal_per_mol": 1.51}
{"conformer": "5", "shape": "C1-C2-C4-N5 123°; C2-C4-N5-C6 -88°; N5-C6-C7-C8 104°; C6-C7-C8-O9 -178°; C7-C8-O9-H23 -69°", "energy_above_the_lowest_kcal_per_mol": 1.74}